Computed conformers (isolated molecules, atoms numbered as in the SMILES, hydrogens last, ±0.4 kJ/mol)

CCO[C@H]1[C@@H](C(N)=O)[C@H](CC)CC[C@@]1(OC)SCSC

{"conformer": "1", "shape": "C1-C2-O3-C4 178°; C2-O3-C4-C5 131°; C4-C5-C6-N7 -55°; C5-C6-N7-H28 20°; C5-C9-C10-C11 -58°; O3 on C4 equatorial; C6 on C5 axial; C10 on C9 axial; O15 on C14 equatorial; S17 on C14 axial; hydrogen bond N7-H···O3 1.96 Å", "energy_above_the_lowest_kj_per_mol": 0.0}
{"conformer": "2", "shape": "C1-C2-O3-C4 83°; C2-O3-C4-C5 96°; C4-C5-C6-N7 -62°; C5-C6-N7-H28 28°; C5-C9-C10-C11 70°; hydrogen bond N7-H···O3 2.07 Å", "energy_above_the_lowest_kj_per_mol": 0.9}
{"conformer": "3", "shape": "C1-C2-O3-C4 83°; C2-O3-C4-C5 87°; C4-C5-C6-N7 -48°; C5-C6-N7-H28 172°; C5-C9-C10-C11 60°; O3 on C4 equatorial; C6 on C5 axial; C10 on C9 axial; O15 on C14 equatorial; S17 on C14 axial; hydrogen bond N7-H···O3 1.97 Å", "energy_above_the_lowest_kj_per_mol": 4.7}
{"conformer": "4", "shape": "C1-C2-O3-C4 -179°; C2-O3-C4-C5 111°; C4-C5-C6-N7 -84°; C5-C6-N7-H28 174°; C5-C9-C10-C11 57°", "energy_above_the_lowest_kj_per_mol": 12.9}
{"conformer": "5", "shape": "C1-C2-O3-C4 -176°; C2-O3-C4-C5 99°; C4-C5-C6-N7 -52°; C5-C6-N7-H28 171°; C5-C9-C10-C11 -57°; O3 on C4 equatorial; C6 on C5 axial; C10 on C9 axial; O15 on C14 equatorial; S17 on C14 axial; hydrogen bond N7-H···O3 1.95 Å", "energy_above_the_lowest_kj_per_mol": 16.1}

CCO[C@H]1[C@H](C)[C@H](N)CC[C@@H]1S(=O)(=O)c1ncn[nH]1

{"conformer": "1", "shape": "C1-C2-O3-C4 175°; C2-O3-C4-C5 -54°; C5-C7-N8-H31 -73°; C10-C11-S12-O13 51°; C11-S12-C15-N16 -64°; O3 on C4 equatorial; C6 on C5 equatorial; N8 on C7 axial; S12 on C11 equatorial", "energy_above_the_lowest_kj_per_mol": 0.0}
{"conformer": "2", "shape": "C1-C2-O3-C4 169°; C2-O3-C4-C5 116°; C5-C7-N8-H31 -49°; C10-C11-S12-O13 -171°; C11-S12-C15-N16 -58°; O3 on C4 equatorial; C6 on C5 equatorial; N8 on C7 axial; S12 on C11 equatorial", "energy_above_the_lowest_kj_per_mol": 2.4}
{"conformer": "3", "shape": "C1-C2-O3-C4 172°; C2-O3-C4-C5 117°; C5-C7-N8-H31 60°; C10-C11-S12-O13 174°; C11-S12-C15-N16 44°; O3 on C4 equatorial; C6 on C5 equatorial; N8 on C7 axial; S12 on C11 equatorial", "energy_above_the_lowest_kj_per_mol": 5.8}
{"conformer": "4", "shape": "C1-C2-O3-C4 173°; C2-O3-C4-C5 122°; C5-C7-N8-H31 -57°; C10-C11-S12-O13 -60°; C11-S12-C15-N16 -70°; O3 on C4 equatorial; C6 on C5 equatorial; N8 on C7 axial; S12 on C11 equatorial", "energy_above_the_lowest_kj_per_mol": 7.8}

CCO[C@H]1[C@H](C)[C@@H](N)CC[C@@H]1S(=O)(=O)c1ncn[nH]1

{"conformer": "1", "shape": "C1-C2-O3-C4 -171°; C2-O3-C4-C5 -60°; C5-C7-N8-H31 -69°; C10-C11-S12-O13 33°; C11-S12-C15-N16 83°; O3 on C4 equatorial; C6 on C5 equatorial; N8 on C7 equatorial; S12 on C11 equatorial", "energy_above_the_lowest_kj_per_mol": 0.0}
{"conformer": "2", "shape": "C1-C2-O3-C4 170°; C2-O3-C4-C5 121°; C5-C7-N8-H31 175°; C10-C11-S12-O13 -175°; C11-S12-C15-N16 -65°; O3 on C4 equatorial; C6 on C5 equatorial; N8 on C7 equatorial; S12 on C11 equatorial", "energy_above_the_lowest_kj_per_mol": 3.5}
{"conformer": "3", "shape": "C1-C2-O3-C4 -165°; C2-O3-C4-C5 111°; C5-C7-N8-H31 65°; C10-C11-S12-O13 46°; C11-S12-C15-N16 88°; O3 on C4 equatorial; C6 on C5 equatorial; N8 on C7 equatorial; S12 on C11 equatorial", "energy_above_the_lowest_kj_per_mol": 6.2}
{"conformer": "4", "shape": "C1-C2-O3-C4 108°; C2-O3-C4-C5 -61°; C5-C7-N8-H31 -65°; C10-C11-S12-O13 -86°; C11-S12-C15-N16 -70°; O3 on C4 equatorial; C6 on C5 equatorial; N8 on C7 equatorial; S12 on C11 equatorial", "energy_above_the_lowest_kj_per_mol": 7.8}
{"conformer": "5", "shape": "C1-C2-O3-C4 174°; C2-O3-C4-C5 124°; C5-C7-N8-H31 58°; C10-C11-S12-O13 167°; C11-S12-C15-N16 -70°; O3 on C4 equatorial; C6 on C5 equatorial; N8 on C7 equatorial; S12 on C11 equatorial", "energy_above_the_lowest_kj_per_mol": 8.3}

CCO[C@H]1[C@@H](C)[C@H](N)CC[C@@H]1S(=O)(=O)c1ncn[nH]1

{"conformer": "1", "shape": "C1-C2-O3-C4 -178°; C2-O3-C4-C5 79°; C5-C7-N8-H31 -60°; C10-C11-S12-O13 48°; C11-S12-C15-N16 -57°; O3 on C4 equatorial; C6 on C5 axial; N8 on C7 axial; S12 on C11 equatorial", "energy_above_the_lowest_kj_per_mol": 0.0}
{"conformer": "2", "shape": "C1-C2-O3-C4 176°; C2-O3-C4-C5 149°; C5-C7-N8-H31 -174°; C10-C11-S12-O13 52°; C11-S12-C15-N16 -52°; O3 on C4 axial; C6 on C5 equatorial; N8 on C7 equatorial; S12 on C11 axial", "energy_above_the_lowest_kj_per_mol": 2.0}
{"conformer": "3", "shape": "C1-C2-O3-C4 179°; C2-O3-C4-C5 80°; C5-C7-N8-H31 -177°; C10-C11-S12-O13 156°; C11-S12-C15-N16 65°; O3 on C4 equatorial; C6 on C5 axial; N8 on C7 axial; S12 on C11 equatorial", "energy_above_the_lowest_kj_per_mol": 5.7}
{"conformer": "4", "shape": "C1-C2-O3-C4 175°; C2-O3-C4-C5 119°; C5-C7-N8-H31 58°; C10-C11-S12-O13 -175°; C11-S12-C15-N16 -68°; O3 on C4 equatorial; C6 on C5 axial; N8 on C7 axial; S12 on C11 equatorial", "energy_above_the_lowest_kj_per_mol": 7.5}
{"conformer": "5", "shape": "C1-C2-O3-C4 178°; C2-O3-C4-C5 148°; C5-C7-N8-H31 -176°; C10-C11-S12-O13 -171°; C11-S12-C15-N16 -76°; O3 on C4 axial; C6 on C5 equatorial; N8 on C7 equatorial; S12 on C11 axial", "energy_above_the_lowest_kj_per_mol": 8.4}